A relaxed molecule, computed positions (Å). Atoms in no particular order

{"atoms": ["C", "H", "B", "H", "C", "C", "N", "H", "O", "H", "H", "H", "H", "C", "C", "O", "C", "O", "H", "H", "C", "H", "C", "C"],
 "positions": [[0.957, 1.165, -1.231], [0.528, -1.207, -1.335], [-1.059, -1.895, -0.423], [-3.185, -1.017, 1.424], [3.03, 0.847, -0.047], [-1.263, 0.828, -0.128], [-2.692, -0.352, 0.848], [-2.579, -0.547, -1.276], [0.133, -2.038, -1.056], [4.11, 0.825, -0.039], [0.378, 0.443, 2.027], [-1.658, 1.594, -0.795], [-1.048, -3.752, 0.126], [-1.929, -0.569, -0.396], [0.231, 0.895, -0.066], [-1.609, -2.976, 0.194], [-2.04, 0.792, 1.205], [-2.057, 1.472, 2.198], [0.426, 1.403, -2.144], [2.842, 0.388, 2.04], [0.926, 0.622, 1.112], [2.894, 1.344, -2.134], [2.316, 0.599, 1.119], [2.347, 1.135, -1.225]]}

SMILES: O=C1N[C@H](B(O)O)[C@@H]1c1ccccc1